Calculated conformers (isolated molecules, atoms numbered as in the SMILES, hydrogens last, ±0.4 kJ/mol)

CN[C@@H]1Cc2nnoc2[C@@H]1C(=O)C1CCCC1:

| conformer | shape | energy above the lowest (kJ/mol) |
| --- | --- | --- |
| 1 | C1-N2-C3-C4 -65°; C9-C10-C11-O12 -80°; C10-C11-C13-C14 -170°; hydrogen bond N2-H···O12 2.21 Å | 0.00 |
| 2 | C1-N2-C3-C4 -66°; C9-C10-C11-O12 -62°; C10-C11-C13-C14 -179° | 1.53 |
| 3 | C1-N2-C3-C4 -161°; C9-C10-C11-O12 142°; C10-C11-C13-C14 95° | 2.08 |
| 4 | C1-N2-C3-C4 -66°; C9-C10-C11-O12 -66°; C10-C11-C13-C14 58°; hydrogen bond N2-H···O12 2.28 Å | 2.15 |

CN[C@@H]1Cc2nnoc2[C@H]1C(=O)C1CCCC1:

| conformer | shape | energy above the lowest (kJ/mol) |
| --- | --- | --- |
| 1 | C1-N2-C3-C4 -168°; C9-C10-C11-O12 109°; C10-C11-C13-C14 160° | 0.00 |
| 2 | C1-N2-C3-C4 -71°; C9-C10-C11-O12 105°; C10-C11-C13-C14 -69° | 1.04 |
| 3 | C1-N2-C3-C4 52°; C9-C10-C11-O12 105°; C10-C11-C13-C14 -71° | 2.95 |

CN[C@@H]1Cc2nonc2S1:

| conformer | shape | energy above the lowest (kJ/mol) |
| --- | --- | --- |
| 1 | C1-N2-C3-C4 -177° | 0.00 |
| 2 | C1-N2-C3-C4 66° | 5.98 |
| 3 | C1-N2-C3-C4 -69° | 13.38 |
| 4 | C1-N2-C3-C4 44° | 15.48 |
| 5 | C1-N2-C3-C4 -168° | 17.11 |

CN[C@@H]1N[C@@H](B(O)O)C[C@@H]2CC[C@]3(C(N)=O)[C@@H](NN)NN[C@@H]3[C@@H]21:

| conformer | shape | energy above the lowest (kJ/mol) |
| --- | --- | --- |
| 1 | C1-N2-C3-N4 -172°; N4-C5-B6-O7 -33°; C5-B6-O7-H31 -177°; C5-B6-O8-H32 175°; C12-C13-C14-N15 -9° | 0.00 |
| 2 | C1-N2-C3-N4 -66°; N4-C5-B6-O7 154°; C5-B6-O7-H31 175°; C5-B6-O8-H32 -177°; C12-C13-C14-N15 -35° | 8.03 |
| 3 | C1-N2-C3-N4 -172°; N4-C5-B6-O7 -32°; C5-B6-O7-H31 -177°; C5-B6-O8-H32 -5°; C12-C13-C14-N15 157° | 14.84 |
| 4 | C1-N2-C3-N4 -59°; N4-C5-B6-O7 -92°; C5-B6-O7-H31 176°; C5-B6-O8-H32 6°; C12-C13-C14-N15 -64° | 21.02 |
| 5 | C1-N2-C3-N4 -81°; N4-C5-B6-O7 -33°; C5-B6-O7-H31 -177°; C5-B6-O8-H32 174°; C12-C13-C14-N15 151° | 31.15 |

CN[C@@H]1N[C@@H](B(O)O)C[C@@H]2CC[C@]3(C(N)=O)[C@H](NN)NN[C@H]3[C@H]21:

| conformer | shape | energy above the lowest (kJ/mol) |
| --- | --- | --- |
| 1 | C1-N2-C3-N4 -68°; N4-C5-B6-O7 -4°; C5-B6-O7-H31 -177°; C5-B6-O8-H32 -179°; C12-C13-C14-N15 157° | 0.00 |
| 2 | C1-N2-C3-N4 -67°; N4-C5-B6-O7 178°; C5-B6-O7-H31 -179°; C5-B6-O8-H32 -178°; C12-C13-C14-N15 161° | 18.87 |

CN[C@@H]1N[C@@H](B(O)O)C[C@H]2CC[C@]3(C(N)=O)[C@@H](NN)NN[C@@H]3[C@@H]21:

| conformer | shape | energy above the lowest (kJ/mol) |
| --- | --- | --- |
| 1 | C1-N2-C3-N4 -62°; N4-C5-B6-O7 44°; C5-B6-O7-H31 179°; C5-B6-O8-H32 5°; C12-C13-C14-N15 -48°; N2 on C3 axial; B6 on C5 equatorial; C11 on C10 equatorial; C22 on C23 equatorial; C9 on C10 equatorial; C14 on C13 axial; C17 on C13 equatorial; N21 on C22 axial; C3 on C23 equatorial | 0.00 |
| 2 | C1-N2-C3-N4 -62°; N4-C5-B6-O7 -154°; C5-B6-O7-H31 -176°; C5-B6-O8-H32 178°; C12-C13-C14-N15 125°; N2 on C3 axial; B6 on C5 equatorial; C11 on C10 equatorial; C22 on C23 equatorial; C9 on C10 equatorial; C14 on C13 axial; C17 on C13 equatorial; N21 on C22 axial; C3 on C23 equatorial | 7.29 |